**Computed conformers (isolated molecules, atoms numbered as in the SMILES, hydrogens last, ±0.4 kJ/mol)**

FC(F)(F)/C=C/C=C/C=C/CCl

conformer: shape | relative energy (kJ/mol)
1: F1-C2-C5-C6 0°; C5-C6-C7-C8 180°; C7-C8-C9-C10 179°; C9-C10-C11-Cl12 -118° | 0.0
2: F1-C2-C5-C6 0°; C5-C6-C7-C8 180°; C7-C8-C9-C10 180°; C9-C10-C11-Cl12 0° | 2.3
3: F1-C2-C5-C6 -121°; C5-C6-C7-C8 29°; C7-C8-C9-C10 -179°; C9-C10-C11-Cl12 117° | 12.7
4: F1-C2-C5-C6 121°; C5-C6-C7-C8 -28°; C7-C8-C9-C10 179°; C9-C10-C11-Cl12 -1° | 15.0
5: F1-C2-C5-C6 -122°; C5-C6-C7-C8 -32°; C7-C8-C9-C10 -32°; C9-C10-C11-Cl12 -115° | 25.0

FC(F)(F)/C=C/C=C/C=C\CCl

1: F1-C2-C5-C6 -1°; C5-C6-C7-C8 -179°; C7-C8-C9-C10 -179°; C9-C10-C11-Cl12 -116° | 0.0
2: F1-C2-C5-C6 1°; C5-C6-C7-C8 -179°; C7-C8-C9-C10 39°; C9-C10-C11-Cl12 -100° | 8.1
3: F1-C2-C5-C6 -1°; C5-C6-C7-C8 179°; C7-C8-C9-C10 -40°; C9-C10-C11-Cl12 -134° | 12.3
4: F1-C2-C5-C6 120°; C5-C6-C7-C8 30°; C7-C8-C9-C10 -179°; C9-C10-C11-Cl12 -110° | 12.4
5: F1-C2-C5-C6 0°; C5-C6-C7-C8 -33°; C7-C8-C9-C10 -39°; C9-C10-C11-Cl12 100° | 20.9

FC(F)(F)/C=C/C=C\C=C/CCl

1: F1-C2-C5-C6 -121°; C5-C6-C7-C8 180°; C7-C8-C9-C10 -178°; C9-C10-C11-Cl12 -114° | 0.0
2: F1-C2-C5-C6 -117°; C5-C6-C7-C8 174°; C7-C8-C9-C10 -52°; C9-C10-C11-Cl12 -127° | 7.2
3: F1-C2-C5-C6 2°; C5-C6-C7-C8 -177°; C7-C8-C9-C10 57°; C9-C10-C11-Cl12 -121° | 7.4
4: F1-C2-C5-C6 -2°; C5-C6-C7-C8 -40°; C7-C8-C9-C10 172°; C9-C10-C11-Cl12 108° | 11.9
5: F1-C2-C5-C6 122°; C5-C6-C7-C8 -42°; C7-C8-C9-C10 171°; C9-C10-C11-Cl12 -115° | 12.6